Computed reaction enthalpies from bond strengths (gas phase, 298.15 K, bond dissociation enthalpies in kJ/mol, machine-learned potential, ±1.9 kJ/mol):

O=Cc1cc(Br)[nH]n1 + [H][H] -> C=O + Brc1ccn[nH]1
Broken: C-C in O=Cc1cc(Br)[nH]n1 432.8, H-H in [H][H] 435.4
Formed: C-H in C=O 368.5, C-H in Brc1ccn[nH]1 490.6
ΔH = 868.2 - 859.1 = 9.1 kJ/mol